Conformers, computed (gas phase, atoms numbered as in the SMILES, hydrogens last, machine-learned potential, ±0.4 kJ/mol)

CO[C@H]1CCC[C@@H]2NC[C@H](OC)[C@@H](C)[C@H]2C1:

conformer	shape	relative energy (kJ/mol)
1	C1-O2-C3-C4 156°; C9-C10-O11-C12 161°; C6 on C7 equatorial; O11 on C10 axial; C14 on C13 axial; C16 on C15 equatorial	0.00
2	C1-O2-C3-C4 68°; C9-C10-O11-C12 74°; C6 on C7 equatorial; O11 on C10 axial; C14 on C13 axial; C16 on C15 equatorial	0.94
3	C1-O2-C3-C4 66°; C9-C10-O11-C12 81°; C6 on C7 equatorial; O11 on C10 axial; C14 on C13 axial; C16 on C15 equatorial	4.31
4	C1-O2-C3-C4 79°; C9-C10-O11-C12 164°; C6 on C7 equatorial; O11 on C10 axial; C14 on C13 axial; C16 on C15 equatorial	4.66
5	C1-O2-C3-C4 80°; C9-C10-O11-C12 77°; C6 on C7 equatorial; O11 on C10 axial; C14 on C13 axial; C16 on C15 equatorial	5.36

CO[C@H]1CCC[C@H]2OC[C@H](C(C)(C)C)[C@H]21:

conformer	shape	relative energy (kJ/mol)
1	C1-O2-C3-C4 76°; C9-C10-C11-C12 175°	0.00
2	C1-O2-C3-C4 72°; C9-C10-C11-C12 -80°; O2 on C3 equatorial; O8 on C7 equatorial; C10 on C15 axial	4.67
3	C1-O2-C3-C4 70°; C9-C10-C11-C12 50°	5.06